Calculated bond lengths and angles (gas phase, atoms numbered as in the SMILES, hydrogens last)

NS(=O)(=O)[C@@H]1O[C@H]1S(=O)(=O)CS(=O)(=O)Nc1ccccc1C(F)F:

bond: length (Å)
N1-S2: 1.626
S2=O3: 1.425
S2=O4: 1.422
S2-C5: 1.775
C5-O6: 1.414
O6-C7: 1.415
C7-S8: 1.787
S8=O9: 1.428
S8=O10: 1.432
S8-C11: 1.782
C11-S12: 1.791
S12=O13: 1.421
S12=O14: 1.424
S12-N15: 1.622
N15-C16: 1.422
C16:C17: 1.394
C17:C18: 1.389
C18:C19: 1.387
C19:C20: 1.389
C20:C21: 1.391
C21-C22: 1.505
C22-F23: 1.352
C22-F24: 1.373
C7-C5: 1.462
C21:C16: 1.404
N1-H25: 1.008
N1-H26: 1.008
C5-H27: 1.084
C7-H28: 1.083
C11-H29: 1.090
C11-H30: 1.092
N15-H31: 1.011
C17-H32: 1.078
C18-H33: 1.080
C19-H34: 1.080
C20-H35: 1.079
C22-H36: 1.087

angle: value (degrees)
N1-S2-O3: 108.0
N1-S2-O4: 109.0
N1-S2-C5: 102.4
O3-S2-O4: 123.2
O3-S2-C5: 105.0
O4-S2-C5: 107.3
S2-C5-O6: 116.4
S2-C5-C7: 117.1
O6-C5-C7: 58.9
C5-O6-C7: 62.2
O6-C7-S8: 112.7
O6-C7-C5: 58.8
S8-C7-C5: 116.8
C7-S8-O9: 108.1

NS(=O)(=O)[C@@H]1O[C@@H]2C[C@@H]3CCNC[C@@]312:

bond: length (Å)
N1-S2: 1.631
S2=O3: 1.430
S2=O4: 1.424
S2-C5: 1.796
C5-O6: 1.423
O6-C7: 1.450
C7-C8: 1.553
C8-C9: 1.550
C9-C10: 1.510
C10-C11: 1.544
C11-N12: 1.469
N12-C13: 1.466
C13-C14: 1.513
C14-C5: 1.550
C14-C7: 1.567
C14-C9: 1.527
N1-H15: 1.009
N1-H16: 1.010
C5-H17: 1.095
C7-H18: 1.086
C8-H19: 1.087
C8-H20: 1.086
C9-H21: 1.098
C10-H22: 1.092
C10-H23: 1.088
C11-H24: 1.089
C11-H25: 1.094
N12-H26: 1.014
C13-H27: 1.092
C13-H28: 1.091

angle: value (degrees)
N1-S2-O3: 107.0
N1-S2-O4: 106.2
N1-S2-C5: 104.1
O3-S2-O4: 122.0
O3-S2-C5: 105.7
O4-S2-C5: 110.6
S2-C5-O6: 112.1
S2-C5-C14: 124.4
O6-C5-C14: 94.1
C5-O6-C7: 91.0
O6-C7-C8: 111.8
O6-C7-C14: 92.4
C8-C7-C14: 89.1
C7-C8-C9: 88.1

NS(=O)(=O)[C@@H]1O[C@@H]2CCCCC[C@H]2CS1:

bond: length (Å)
N1-S2: 1.627
S2=O3: 1.422
S2=O4: 1.423
S2-C5: 1.805
C5-O6: 1.392
O6-C7: 1.438
C7-C8: 1.523
C8-C9: 1.528
C9-C10: 1.529
C10-C11: 1.525
C11-C12: 1.528
C12-C13: 1.533
C13-C14: 1.524
C14-S15: 1.813
S15-C5: 1.813
C13-C7: 1.524
N1-H16: 1.011
N1-H17: 1.011
C5-H18: 1.096
C7-H19: 1.099
C8-H20: 1.092
C8-H21: 1.090
C9-H22: 1.091
C9-H23: 1.093
C10-H24: 1.092
C10-H25: 1.094
C11-H26: 1.094
C11-H27: 1.092
C12-H28: 1.095
C12-H29: 1.092
C13-H30: 1.093
C14-H31: 1.093
C14-H32: 1.090

angle: value (degrees)
N1-S2-O3: 107.3
N1-S2-O4: 107.5
N1-S2-C5: 105.2
O3-S2-O4: 122.4
O3-S2-C5: 106.5
O4-S2-C5: 106.7
S2-C5-O6: 106.2
S2-C5-S15: 109.0
O6-C5-S15: 114.1
C5-O6-C7: 113.0
O6-C7-C8: 106.9
O6-C7-C13: 109.3
C8-C7-C13: 116.1
C7-C8-C9: 116.8

NS(=O)(=O)[C@@H]1O[C@H]2CCCCC[C@@H]2CS1:

bond: length (Å)
N1-S2: 1.640
S2=O3: 1.428
S2=O4: 1.432
S2-C5: 1.825
C5-O6: 1.380
O6-C7: 1.448
C7-C8: 1.523
C8-C9: 1.528
C9-C10: 1.529
C10-C11: 1.526
C11-C12: 1.528
C12-C13: 1.533
C13-C14: 1.524
C14-S15: 1.811
S15-C5: 1.807
C13-C7: 1.523
N1-H16: 1.009
N1-H17: 1.009
C5-H18: 1.089
C7-H19: 1.093
C8-H20: 1.092
C8-H21: 1.090
C9-H22: 1.091
C9-H23: 1.093
C10-H24: 1.092
C10-H25: 1.094
C11-H26: 1.094
C11-H27: 1.092
C12-H28: 1.092
C12-H29: 1.094
C13-H30: 1.093
C14-H31: 1.090
C14-H32: 1.090

angle: value (degrees)
N1-S2-O3: 106.9
N1-S2-O4: 109.8
N1-S2-C5: 100.1
O3-S2-O4: 120.8
O3-S2-C5: 108.0
O4-S2-C5: 109.2
S2-C5-O6: 111.3
S2-C5-S15: 110.8
O6-C5-S15: 116.4
C5-O6-C7: 116.9
O6-C7-C8: 105.6
O6-C7-C13: 109.9
C8-C7-C13: 115.8
C7-C8-C9: 116.8